Bond lengths and angles of O=C(Nc1cnon1)[C@H]1NC[C@H]2CC[C@@H](CO)C[C@@H]21 (computed, isolated molecules, atoms numbered as in the SMILES, hydrogens last)

| bond | length (Å) |
| --- | --- |
| O1=C2 | 1.218 |
| C2-N3 | 1.362 |
| N3-C4 | 1.378 |
| C4:C5 | 1.424 |
| C5:N6 | 1.301 |
| N6:O7 | 1.364 |
| O7:N8 | 1.372 |
| C2-C9 | 1.519 |
| C9-N10 | 1.479 |
| N10-C11 | 1.482 |
| C11-C12 | 1.520 |
| C12-C13 | 1.517 |
| C13-C14 | 1.536 |
| C14-C15 | 1.537 |
| C15-C16 | 1.527 |
| C16-O17 | 1.417 |
| C15-C18 | 1.535 |
| C18-C19 | 1.515 |
| N8:C4 | 1.304 |
| C19-C9 | 1.534 |
| C19-C12 | 1.522 |

| angle | value (degrees) |
| --- | --- |
| O1-C2-N3 | 124.3 |
| O1-C2-C9 | 121.8 |
| N3-C2-C9 | 113.8 |
| C2-N3-C4 | 124.6 |
| N3-C4-C5 | 130.0 |
| N3-C4-N8 | 120.8 |
| C5-C4-N8 | 109.3 |
| C4-C5-N6 | 108.1 |
| C5-N6-O7 | 106.3 |
| N6-O7-N8 | 111.2 |
| O7-N8-C4 | 105.2 |
| C2-C9-N10 | 113.1 |
| C2-C9-C19 | 109.5 |
| N10-C9-C19 | 105.3 |